# Computed heats of reaction (gas phase, 298.15 K, from a machine-learned potential, ±1.2 kcal/mol)

reaction: heat of reaction (kcal/mol), ΔG (kcal/mol), log10 K
N#CC1(C(N)=O)CC(NO)(SC2CCCC2)CCCC1C(=O)CO + ClCl → N#CC1(C(N)=O)CC(NO)(SC2CCCC2)CCC(Cl)C1C(=O)CO + Cl: -28.6, -26.8, 19.6
N#CC1(C(N)=O)CC(NO)(SC2CCCC2)CCCC1C(=O)CO + C → CCO + N#CC1(C(N)=O)CC(NO)(SC2CCCC2)CCCC1C=O: 10.1, 8.3, -6.1
N#CC1(C(N)=O)CC(NO)(SC2CCCC2)CCCC1C(=O)CO + OO → N#CC1(C(N)=O)CC(NO)(S(=O)C2CCCC2)CCCC1C(=O)CO + O: -52.9, -50.9, 37.3
N#CC1(C(N)=O)CC(NO)(SC2CCCC2)CCCC1C(=O)CO → N#CC1(C(N)=O)CC(NO)(SC2CCCC2)CCCC1C(=O)C=O + [H][H]: 21.0, 12.1, -8.8
N#CC1(C(N)=O)CC(NO)(SC2CCCC2)CCCC1C(=O)CO + O → N#CC1(C(N)=O)CC(NO)(SC2CCCC2)CCCC1C(O)(O)CO: -2.5, 11.3, -8.3
N#CC1(C(N)=O)CC(NO)(SC2CCCC2)CCCC1C(=O)CO + C → CC1CCCC(NO)(SC2CCCC2)CC1(C#N)C(N)=O + O=CCO: 8.6, 7.5, -5.5
N#CC1(C(N)=O)CC(NO)(SC2CCCC2)CCCC1C(=O)CO + [H][H] → N#CC1(C(N)=O)CC(NO)(SC2CCCC2)CCCC1C(O)CO: -14.7, -4.8, 3.5
N#CC1(C(N)=O)CC(NO)(SC2CCCC2)CCCC1C(=O)CO + CN → CN=C(CO)C1CCCC(NO)(SC2CCCC2)CC1(C#N)C(N)=O + O: -0.7, 2.0, -1.4